Reaction enthalpies from bond strengths, calculated (isolated molecules, 298.15 K, bond dissociation enthalpies in kJ/mol, machine-learned potential, ±2 kJ/mol)

O=CC(CBr)CC[N+](=O)[O-] + N (ammonia) -> NCBr + O=CCCC[N+](=O)[O-]
Broken: C-C in O=CC(CBr)CC[N+](=O)[O-] 335.0, N-H in N (ammonia) 448.6
Formed: C-N in NCBr 377.2, C-H in O=CCCC[N+](=O)[O-] 386.9
ΔH = 783.6 - 764.1 = 19.5 kJ/mol